Proton affinities (computed, isolated molecules, 298.15 K, from a machine-learned potential, ±2 kJ/mol):

COCC#CC(=O)OC:

ion formed	atom	proton affinity (kJ/mol)
COCC#CC(=[OH+])OC	O	830
COC(=O)C#CC[OH+]C	O	787
COCC#CC(=O)[OH+]C	O	740

CC(=O)Oc1ccccc1OC(C)=O:

ion formed	atom	proton affinity (kJ/mol)
CC(=O)Oc1ccccc1OC(C)=[OH+]	O	864

O=C(C=CCO)c1ccncc1:

ion formed	atom	proton affinity (kJ/mol)
O=C(C=CCO)c1cc[nH+]cc1	N	937
OCC=CC(=[OH+])c1ccncc1	O	859

C#CCC(=O)SCCC(=O)O:

ion formed	atom	proton affinity (kJ/mol)
C#CCC(=[OH+])SCCC(=O)O	O	871
C#CCC(=O)[SH+]CCC(=O)O	S	818

C#CC(O)C(=O)OCC(=O)O:

ion formed	atom	proton affinity (kJ/mol)
C#CC(O)C(=[OH+])OCC(=O)O	O	827
C#CC(O)C(=O)OCC(O)=[OH+]	O	816
C#CC(O)C(=O)[OH+]CC(=O)O	O	760

NNc1nnsn1:

ion formed	atom	proton affinity (kJ/mol)
NNc1nsn[nH+]1	N	874
NNc1nns[nH+]1	N	847
[NH3+]Nc1nnsn1	N	832
NNc1n[nH+]sn1	N	817
N[NH2+]c1nnsn1	N	800

CC(=O)COC(=O)COS(C)(=O)=O:

ion formed	atom	proton affinity (kJ/mol)
CC(=[OH+])COC(=O)COS(C)(=O)=O	O	876
CC(=O)COC(=[OH+])COS(C)(=O)=O	O	859

COC(=O)CC(=O)C=CCC1CC1:

ion formed	atom	proton affinity (kJ/mol)
COC(=O)CC(=[OH+])C=CCC1CC1	O	912